**Calculated geometry and vibrations (gas phase, Å, at the energy minimum)**

O=C(O)[C@H]1C[C@H](B(O)O)Nc2[nH]cnc21, C7H10BN3O4:

Harmonic vibrations (cm^-1): 21, 26, 77, 82, 97, 138, 209, 262, 286, 316, 339, 387, 403, 437, 453, 480, 517, 518, 569, 621, 625, 649, 663, 677, 712, 755, 786, 787, 818, 844, 906, 935, 956, 1005, 1007, 1033, 1062, 1096, 1130, 1154, 1184, 1213, 1229, 1269, 1276, 1294, 1323, 1347, 1362, 1386, 1416, 1425, 1435, 1462, 1478, 1512, 1556, 1680, 1812, 2947, 3029, 3083, 3090, 3266, 3565, 3678, 3764, 3856, 3892
Zero-point energy: 506 kJ/mol
Entropy at 298.15 K (vibrations below 60 cm^-1 counted as 60): 483.1 J/(mol K)
Rotational constants (GHz): 0.781, 0.508, 0.342

25
C7H10BN3O4
N 1.07 -2.64 0.93
H -2.42 2.49 -0.67
N 1.95 -1.98 -1.01
C -0.22 0.01 2.40
C -0.66 -0.77 1.18
C 0.99 -1.05 -0.68
O 0.09 2.52 -2.59
H 1.31 0.48 -1.96
B -0.72 2.14 -1.57
H -0.27 3.24 -3.10
H -0.80 0.49 4.10
H 0.47 1.44 0.12
N 0.58 0.02 -1.45
C -1.27 0.22 0.15
H -1.43 -1.47 1.49
O -1.89 2.82 -1.39
H -1.92 0.92 0.67
H 2.63 -3.74 0.00
O 0.78 0.66 2.50
C 1.96 -2.91 0.00
O -1.14 -0.05 3.39
C 0.46 -1.47 0.51
H 2.52 -1.98 -1.83
C -0.19 0.98 -0.63
H -1.88 -0.35 -0.55

O=C(O)[C@H]1C[C@@H](B(O)O)Nc2[nH]cnc21, C7H10BN3O4:

Harmonic vibrations (cm^-1): 51, 66, 94, 129, 167, 186, 223, 271, 328, 358, 375, 397, 425, 471, 481, 502, 538, 578, 624, 661, 662, 680, 697, 710, 748, 778, 785, 795, 844, 863, 908, 934, 962, 1013, 1041, 1047, 1105, 1110, 1125, 1184, 1200, 1227, 1255, 1268, 1291, 1298, 1345, 1359, 1368, 1386, 1401, 1438, 1447, 1469, 1486, 1517, 1551, 1691, 1800, 3010, 3024, 3060, 3113, 3273, 3504, 3533, 3674, 3679, 3851
Zero-point energy: 511 kJ/mol
Entropy at 298.15 K (vibrations below 60 cm^-1 counted as 60): 460.5 J/(mol K)
Rotational constants (GHz): 0.752, 0.679, 0.453

25
C7H10BN3O4
O 2.04 0.11 -1.96
C -0.55 -0.28 -1.58
H -0.55 -1.59 3.77
C -0.36 1.45 0.33
C -0.82 1.15 -1.10
O 1.55 2.04 1.68
O 1.69 2.43 -0.49
H -1.01 -0.37 -2.56
C -0.94 -0.98 0.62
N -1.26 -1.25 -0.70
H -0.35 1.86 -1.79
C 1.05 2.00 0.44
B 0.98 -0.71 -1.78
C -0.53 0.21 1.14
H -1.00 -2.19 -0.97
H 2.11 -2.27 -2.00
H -1.90 1.32 -1.15
C -0.61 -1.14 2.79
H -1.27 -2.81 1.66
O 1.18 -2.06 -1.85
H 1.90 1.04 -1.72
N -1.00 -1.84 1.69
H 0.97 1.53 2.29
H -0.99 2.24 0.74
N -0.32 0.10 2.50

O=[N+]([O-])c1nnc(F)nc1/N=N/c1nnon1, C4FN9O3:

Harmonic vibrations (cm^-1): 29, 46, 50, 69, 91, 125, 174, 199, 261, 274, 334, 364, 410, 453, 492, 511, 552, 610, 624, 662, 677, 702, 747, 755, 761, 817, 851, 905, 966, 1034, 1036, 1117, 1122, 1162, 1289, 1323, 1372, 1394, 1466, 1492, 1545, 1560, 1578, 1584, 1625
Zero-point energy: 211 kJ/mol
Entropy at 298.15 K (vibrations below 60 cm^-1 counted as 60): 489.8 J/(mol K)
Rotational constants (GHz): 0.819, 0.278, 0.216

17
C4FN9O3
N 1.91 0.67 1.60
N -2.87 -3.14 1.32
O 2.33 1.39 2.48
O 1.84 -0.55 1.61
C -1.61 -2.09 -0.01
N -0.07 1.37 -1.43
N 1.73 2.92 -1.19
N 2.10 2.34 -0.05
N -0.76 -1.12 -0.55
N -2.19 -2.10 1.24
N -0.50 -0.21 0.27
C 0.31 0.80 -0.31
O -2.74 -3.84 0.08
N -1.93 -3.14 -0.71
F 0.34 2.97 -2.92
C 0.68 2.40 -1.80
C 1.42 1.31 0.38